Bonds broken and formed, computed (gas phase, 298.15 K, bond dissociation enthalpies in kJ/mol, machine-learned potential, ±2 kJ/mol):

CC(=O)OCCC#N + N -> CC(=O)OCC(N)C#N + [H][H]; broken C-H in CC(=O)OCCC#N 395, N-H in N 449; formed C-N in CC(=O)OCC(N)C#N 332, H-H in [H][H] 435; ΔH 844 - 767 = 77 kJ/mol